Geometry and vibrations of COCC(C)(C)c1c(OC)ccc(C)c1/C=N/O, C14H21NO3, computed (gas phase, Å, at the energy minimum):

Harmonic vibrations (cm^-1): 31, 55, 72, 89, 96, 114, 134, 148, 166, 186, 192, 204, 210, 217, 243, 262, 278, 284, 303, 325, 340, 360, 380, 398, 407, 420, 430, 448, 491, 523, 557, 584, 619, 660, 713, 751, 782, 819, 843, 919, 939, 944, 952, 957, 964, 975, 1002, 1036, 1039, 1058, 1062, 1124, 1153, 1168, 1180, 1188, 1195, 1198, 1222, 1230, 1240, 1255, 1278, 1281, 1297, 1321, 1327, 1394, 1405, 1413, 1420, 1432, 1466, 1473, 1482, 1489, 1490, 1493, 1502, 1505, 1507, 1508, 1514, 1516, 1520, 1524, 1542, 1626, 1643, 1688, 2981, 2998, 3019, 3032, 3036, 3041, 3060, 3063, 3088, 3098, 3100, 3116, 3125, 3133, 3135, 3149, 3164, 3180, 3182, 3228, 3840
Zero-point energy: 9.048 eV
Entropy at 298.15 K (vibrations below 60 cm^-1 counted as 60): 589.8 J/(mol K)
Rotational constants (GHz): 0.548, 0.371, 0.256

39
COCC(C)(C)c1c(OC)ccc(C)c1/C=N/O
H 3.3637 -0.3604 -0.4539
H 2.5100 1.7037 3.8649
H 0.9286 2.4424 -0.8956
H 1.7709 -1.6850 -3.7455
H -3.4927 -1.8703 -0.0605
H 2.6336 1.9878 -1.0215
H 2.8079 -0.1314 1.2048
H -2.5326 0.7609 -3.7958
H 0.0325 -1.2978 -3.7760
H -4.0325 -0.2079 -0.2077
H -1.6181 -1.5380 -1.6600
H -0.7563 0.5376 3.8425
C -1.1731 -0.2280 0.0962
C -0.8639 0.3139 2.7935
H -2.8905 -0.3368 3.0187
N -1.8718 0.4531 -2.0744
O 0.8881 -1.4212 -1.8914
C -3.5829 -0.9258 0.4777
C 1.2027 -0.0494 -1.8017
H 1.9155 2.2858 0.5624
O -2.2705 -0.0410 -3.3380
C 1.5030 1.3197 3.7358
H 2.1738 0.1285 -2.2819
H 2.2254 -1.5055 0.2516
H 0.4615 0.5528 -2.3320
C 1.3452 0.3854 -0.3452
H 0.7834 2.0765 4.0528
H 0.5806 -2.9018 -3.2343
H 1.3766 0.4219 4.3434
C 2.5072 -0.4549 0.2163
C 1.7285 1.8716 -0.4222
C 0.1916 0.5172 1.9173
C -2.0745 -0.1776 2.3265
C 0.8142 -1.8405 -3.2371
H -4.2653 -1.0793 1.3112
C -2.2505 -0.4410 0.9833
C -1.5352 -0.5116 -1.3155
C 0.0882 0.2141 0.5327
O 1.3777 1.0325 2.3587